Computed vibrations (gas phase, harmonic):

**COCC(=O)NCCN, C5H12N2O2**

Harmonic vibrations (cm^-1): 38, 63, 72, 112, 122, 169, 230, 244, 286, 338, 363, 462, 514, 545, 643, 664, 843, 867, 903, 959, 1018, 1037, 1040, 1126, 1146, 1164, 1190, 1216, 1239, 1260, 1286, 1313, 1386, 1395, 1400, 1411, 1479, 1482, 1495, 1500, 1502, 1520, 1581, 1670, 1748, 3006, 3014, 3039, 3052, 3055, 3068, 3084, 3117, 3148, 3498, 3575, 3633
Zero-point energy: 114.8 kcal/mol
Entropy at 298.15 K (vibrations below 60 cm^-1 counted as 60): 432.3 J/(mol K)
Rotational constants (GHz): 2.973, 0.801, 0.739

**O=C(N[C@H]1C[C@](/C=N\O)(/C=N/O)C[C@H]1B(O)O)c1nnno1, C9H13BN6O6**

Harmonic vibrations (cm^-1): 16, 27, 42, 53, 67, 73, 92, 100, 114, 150, 160, 171, 182, 206, 214, 226, 257, 293, 297, 346, 375, 399, 405, 427, 442, 467, 493, 505, 520, 540, 553, 582, 622, 633, 647, 689, 701, 702, 716, 767, 801, 812, 855, 863, 881, 906, 928, 948, 972, 976, 982, 984, 1037, 1042, 1048, 1064, 1076, 1084, 1094, 1100, 1161, 1166, 1208, 1236, 1258, 1282, 1290, 1294, 1333, 1339, 1346, 1358, 1384, 1386, 1402, 1416, 1422, 1432, 1438, 1480, 1506, 1541, 1591, 1693, 1702, 1750, 3016, 3025, 3057, 3115, 3128, 3142, 3150, 3167, 3593, 3764, 3841, 3841, 3845
Zero-point energy: 162.7 kcal/mol
Entropy at 298.15 K (vibrations below 60 cm^-1 counted as 60): 629.2 J/(mol K)
Rotational constants (GHz): 0.489, 0.141, 0.137

**N#Cc1cc(NC(=O)CNO)ccc1/C(=C/OC(F)(F)F)CCO, C14H14F3N3O4**

Harmonic vibrations (cm^-1): 12, 19, 22, 28, 35, 49, 54, 67, 79, 95, 100, 122, 134, 157, 185, 202, 211, 235, 256, 264, 286, 304, 323, 351, 366, 375, 396, 435, 450, 472, 484, 504, 516, 528, 577, 603, 626, 632, 642, 647, 677, 689, 706, 750, 768, 792, 830, 840, 852, 874, 895, 919, 920, 943, 997, 1002, 1012, 1034, 1066, 1078, 1095, 1134, 1140, 1166, 1180, 1192, 1212, 1258, 1262, 1276, 1291, 1292, 1307, 1320, 1321, 1331, 1343, 1347, 1379, 1388, 1397, 1424, 1430, 1451, 1495, 1504, 1520, 1537, 1581, 1634, 1657, 1724, 1756, 2279, 3022, 3061, 3074, 3094, 3123, 3132, 3184, 3191, 3217, 3254, 3489, 3562, 3842, 3842
Zero-point energy: 176.1 kcal/mol
Entropy at 298.15 K (vibrations below 60 cm^-1 counted as 60): 694.4 J/(mol K)
Rotational constants (GHz): 0.395, 0.090, 0.084

**CC(C)[C@H](F)Cc1ccncc1, C10H14FN**

Harmonic vibrations (cm^-1): 30, 64, 78, 128, 188, 221, 230, 255, 291, 362, 366, 387, 405, 469, 500, 513, 669, 680, 762, 781, 828, 872, 892, 899, 932, 938, 977, 982, 1006, 1009, 1035, 1059, 1095, 1109, 1144, 1184, 1206, 1226, 1241, 1248, 1278, 1305, 1342, 1363, 1372, 1389, 1406, 1419, 1429, 1447, 1478, 1495, 1502, 1513, 1523, 1533, 1608, 1649, 3030, 3031, 3033, 3048, 3057, 3102, 3104, 3109, 3126, 3138, 3168, 3175, 3186, 3213
Zero-point energy: 139.9 kcal/mol
Entropy at 298.15 K (vibrations below 60 cm^-1 counted as 60): 445.3 J/(mol K)
Rotational constants (GHz): 1.620, 0.591, 0.532

**N[C@H]1C[C@H](F)CO1, C4H8FNO**

Harmonic vibrations (cm^-1): 62, 124, 304, 358, 385, 435, 507, 632, 771, 828, 862, 876, 910, 977, 1005, 1045, 1091, 1115, 1174, 1210, 1244, 1272, 1326, 1334, 1361, 1370, 1403, 1461, 1478, 1516, 1673, 3045, 3048, 3062, 3094, 3117, 3148, 3514, 3604
Zero-point energy: 79.7 kcal/mol
Entropy at 298.15 K (vibrations below 60 cm^-1 counted as 60): 341.2 J/(mol K)
Rotational constants (GHz): 4.997, 2.106, 1.760